# Conformers (computed, isolated molecules, atoms numbered as in the SMILES, hydrogens last, from a machine-learned potential, ±0.1 kcal/mol)

## CS[C@H]1C[C@H]2[C@H]1[C@H](NC(C)=O)CC[C@H]2NC(=O)c1cccnn1

conformer: shape | relative energy (kcal/mol)
1: C1-S2-C3-C4 68°; C6-C7-N8-C9 166°; C7-N8-C9-C10 -173°; C13-C14-N15-C16 -158°; C14-N15-C16-O17 -2°; C4 on C5 equatorial; C3 on C6 equatorial; N8 on C7 axial; N15 on C14 axial | 0.00
2: C1-S2-C3-C4 172°; C6-C7-N8-C9 163°; C7-N8-C9-C10 -179°; C13-C14-N15-C16 -164°; C14-N15-C16-O17 -1° | 3.30

## C=C[C@H](S/C=C/c1ccc(N)cc1)C(=C)C

1: C1-C2-C3-S4 -121°; C2-C3-S4-C5 176°; C3-S4-C5-C6 -144°; C5-C6-C7-C8 8°; C9-C10-N11-H25 26° | 0.00
2: C1-C2-C3-S4 -1°; C2-C3-S4-C5 -69°; C3-S4-C5-C6 149°; C5-C6-C7-C8 -10°; C9-C10-N11-H25 -156° | 0.03
3: C1-C2-C3-S4 -121°; C2-C3-S4-C5 175°; C3-S4-C5-C6 -143°; C5-C6-C7-C8 5°; C9-C10-N11-H25 -28° | 0.04
4: C1-C2-C3-S4 -115°; C2-C3-S4-C5 64°; C3-S4-C5-C6 143°; C5-C6-C7-C8 0°; C9-C10-N11-H25 157° | 0.33
5: C1-C2-C3-S4 -116°; C2-C3-S4-C5 180°; C3-S4-C5-C6 171°; C5-C6-C7-C8 12°; C9-C10-N11-H25 27° | 0.66

## N=C(CO)CCN

1: N1-C2-C3-O4 -4°; C2-C3-O4-H11 4°; N1-C2-C5-C6 -27°; C2-C5-C6-N7 67°; C5-C6-N7-H16 -179°; hydrogen bond N1-H···N7 2.19 Å; hydrogen bond O4-H···N1 1.98 Å | 0.00
2: N1-C2-C3-O4 5°; C2-C3-O4-H11 -6°; N1-C2-C5-C6 -89°; C2-C5-C6-N7 62°; C5-C6-N7-H16 -71°; hydrogen bond O4-H···N1 2.00 Å | 0.09
3: N1-C2-C3-O4 148°; C2-C3-O4-H11 72°; N1-C2-C5-C6 119°; C2-C5-C6-N7 82°; C5-C6-N7-H16 -167°; hydrogen bond O4-H···N7 1.92 Å | 1.63

## C#C[C@]1(C(N)=O)c2noc(CO)c2O[C@@H]1C=O

1: C2-C3-C4-N5 -91°; C3-C4-N5-H19 -9°; O9-C10-C11-O12 67°; C10-C11-O12-H23 -63°; O14-C15-C16-O17 1°; hydrogen bond N5-H···N8 2.29 Å | 0.00
2: C2-C3-C4-N5 -89°; C3-C4-N5-H19 179°; O9-C10-C11-O12 -70°; C10-C11-O12-H23 62°; O14-C15-C16-O17 2° | 0.20
3: C2-C3-C4-N5 -91°; C3-C4-N5-H19 178°; O9-C10-C11-O12 74°; C10-C11-O12-H23 63°; O14-C15-C16-O17 3° | 0.50
4: C2-C3-C4-N5 -78°; C3-C4-N5-H19 179°; O9-C10-C11-O12 -71°; C10-C11-O12-H23 63°; O14-C15-C16-O17 136° | 0.60
5: C2-C3-C4-N5 -91°; C3-C4-N5-H19 179°; O9-C10-C11-O12 76°; C10-C11-O12-H23 -174°; O14-C15-C16-O17 1°; hydrogen bond N5-H···N8 2.29 Å | 1.20

## CNS(=O)(=O)CSC

1: C1-N2-S3-O4 -179°; N2-S3-C6-S7 -56°; S3-C6-S7-C8 -79° | 0.00
2: C1-N2-S3-O4 -10°; N2-S3-C6-S7 -61°; S3-C6-S7-C8 -80° | 0.97
3: C1-N2-S3-O4 41°; N2-S3-C6-S7 59°; S3-C6-S7-C8 81° | 1.86
4: C1-N2-S3-O4 142°; N2-S3-C6-S7 55°; S3-C6-S7-C8 -93° | 2.60
5: C1-N2-S3-O4 -12°; N2-S3-C6-S7 -180°; S3-C6-S7-C8 -79° | 2.76

## O=C1OC[C@H](CCO)[C@H]1Cc1ccccc1

1: C4-C5-C6-C7 71°; C5-C6-C7-O8 -63°; C6-C7-O8-H24 -180°; C5-C9-C10-C11 47°; C9-C10-C11-C12 78° | 0.00
2: C4-C5-C6-C7 176°; C5-C6-C7-O8 -61°; C6-C7-O8-H24 89°; C5-C9-C10-C11 -68°; C9-C10-C11-C12 -73° | 0.18
3: C4-C5-C6-C7 72°; C5-C6-C7-O8 -61°; C6-C7-O8-H24 -178°; C5-C9-C10-C11 -64°; C9-C10-C11-C12 103° | 0.32
4: C4-C5-C6-C7 177°; C5-C6-C7-O8 -58°; C6-C7-O8-H24 -177°; C5-C9-C10-C11 53°; C9-C10-C11-C12 81° | 0.89
5: C4-C5-C6-C7 65°; C5-C6-C7-O8 178°; C6-C7-O8-H24 -180°; C5-C9-C10-C11 48°; C9-C10-C11-C12 -98° | 1.17